## Vibrations of FC(F)(F)[C@H]1CSCC[C@H]1Oc1ccco1, C10H11F3O2S, calculated (gas phase, harmonic)

Vibrational wavenumbers, cm⁻¹: 29, 44, 49, 87, 109, 144, 174, 219, 231, 270, 290, 313, 338, 397, 410, 466, 511, 565, 586, 605, 629, 665, 689, 702, 724, 751, 768, 785, 804, 864, 881, 894, 905, 948, 972, 976, 1004, 1034, 1078, 1083, 1104, 1123, 1147, 1183, 1186, 1197, 1221, 1249, 1271, 1284, 1300, 1310, 1333, 1350, 1364, 1391, 1403, 1422, 1445, 1470, 1477, 1482, 1572, 1642, 3045, 3062, 3066, 3072, 3078, 3096, 3122, 3134, 3263, 3278, 3304
Zero-point energy: 535 kJ/mol
Entropy at 298.15 K (vibrations below 60 cm^-1 counted as 60): 500.3 J/(mol K)
Rotational constants (GHz): 0.639, 0.367, 0.272